Geometry and vibrations (computed, gas phase, Å, at the energy minimum)

C=C(CO/C=C\C(F)F)OC(C)=O, C8H10F2O3:

Frequencies (harmonic, cm-1): 33, 38, 40, 78, 83, 100, 114, 152, 206, 240, 273, 315, 391, 437, 443, 448, 551, 568, 591, 636, 654, 723, 735, 779, 847, 903, 915, 952, 960, 992, 1037, 1055, 1068, 1074, 1110, 1132, 1181, 1248, 1256, 1294, 1335, 1370, 1383, 1390, 1413, 1439, 1472, 1480, 1487, 1503, 1720, 1727, 1809, 3063, 3072, 3134, 3140, 3141, 3164, 3174, 3184, 3221, 3273
Zero-point energy: 459.1 kJ/mol
Entropy at 298.15 K (vibrations below 60 cm^-1 counted as 60): 495.4 J/(mol K)
Rotational constants (GHz): 1.159, 0.509, 0.438

23
C8H10F2O3
C 1.382 -0.677 1.789
O -0.747 0.269 1.457
H 1.612 -1.772 -2.370
H -3.454 1.827 -0.787
H 2.023 -0.414 -1.291
F 2.701 0.785 3.055
C 2.064 0.635 1.861
C -1.892 0.092 0.627
C -1.673 0.745 -0.705
H 1.986 -1.562 1.923
H 1.455 -0.082 -2.923
C 1.355 -0.761 -2.079
H -2.730 0.579 1.120
H -2.104 -0.970 0.509
C -2.532 1.573 -1.284
F 3.041 0.698 0.902
H -2.322 2.001 -2.252
H -0.395 -1.773 1.442
O -0.766 -1.682 -1.391
H 1.399 1.481 1.717
O -0.432 0.545 -1.304
C -0.049 -0.734 -1.567
C 0.077 -0.803 1.551

C=C(CO/C=C\C(N)=O)C(N)=O, C7H10N2O3:

Frequencies (harmonic, cm-1): 39, 45, 78, 90, 109, 142, 194, 228, 273, 288, 338, 367, 369, 415, 523, 543, 568, 582, 643, 675, 718, 743, 762, 783, 801, 826, 888, 964, 975, 988, 1025, 1045, 1105, 1115, 1154, 1250, 1283, 1290, 1333, 1386, 1408, 1445, 1481, 1509, 1625, 1632, 1686, 1697, 1746, 1759, 3021, 3073, 3133, 3154, 3203, 3256, 3506, 3610, 3675, 3749
Zero-point energy: 456.4 kJ/mol
Entropy at 298.15 K (vibrations below 60 cm^-1 counted as 60): 467.5 J/(mol K)
Rotational constants (GHz): 1.906, 0.495, 0.405

22
C7H10N2O3
C 0.052 1.136 -1.203
N -1.287 -1.431 -1.014
O -2.927 -0.699 -2.390
C 1.278 -1.244 2.059
O 0.334 -1.774 1.494
H 2.890 0.271 2.024
H 0.300 2.200 -1.234
H -1.729 -2.333 -1.015
N 1.851 -1.804 3.160
H -1.760 2.958 -1.999
O 0.209 0.642 0.132
H -3.126 1.753 -2.388
C 1.428 0.808 0.662
H 1.983 1.674 0.313
H 2.521 -1.303 3.710
C -2.126 1.941 -2.026
H -0.664 -1.222 -0.244
H 0.739 0.589 -1.854
C 1.933 -0.001 1.602
H 1.405 -2.611 3.556
C -1.941 -0.471 -1.708
C -1.363 0.921 -1.634

C=C(CO/C=C\C(N)=O)OC(F)(F)F, C7H8F3NO3:

Frequencies (harmonic, cm-1): 18, 30, 37, 54, 93, 120, 145, 188, 272, 305, 316, 346, 366, 389, 419, 432, 479, 538, 545, 610, 621, 639, 707, 728, 750, 759, 828, 864, 880, 888, 926, 953, 998, 1013, 1074, 1134, 1168, 1228, 1251, 1253, 1274, 1307, 1328, 1365, 1421, 1451, 1454, 1504, 1625, 1691, 1729, 1752, 3038, 3113, 3165, 3192, 3230, 3291, 3598, 3740
Zero-point energy: 410.5 kJ/mol
Entropy at 298.15 K (vibrations below 60 cm^-1 counted as 60): 497.0 J/(mol K)
Rotational constants (GHz): 1.993, 0.242, 0.238

22
C7H8F3NO3
O 3.985 -1.460 -1.823
H 0.776 -0.134 1.109
H -0.049 0.750 2.514
C -1.171 0.450 0.745
C -1.304 -0.074 -0.655
O -0.102 -0.646 -1.126
H 1.082 -2.288 -0.916
C 2.801 -1.344 -1.554
N 2.079 -2.355 -0.999
F -3.807 2.053 2.320
C 2.102 -0.059 -1.796
F -2.432 0.703 3.272
C 0.820 0.247 -1.579
H -2.059 -0.858 -0.683
C -2.575 1.586 2.288
H 2.534 -3.246 -0.924
H 0.436 1.241 -1.780
H 2.734 0.716 -2.199
O -2.389 1.034 1.068
F -1.736 2.591 2.522
C -0.094 0.359 1.512
H -1.631 0.734 -1.316